Isomers (calculated, gas phase, 298.15 K):

C7H8N4O4 (±0.03 eV)

isomer	enthalpy above the lowest of these (eV)
O=C(O)[C@H]1Cc2n[nH]nc2CN1C(=O)O	0.000
COC(=O)CC(=O)c1cn(C(N)=O)nn1	0.746
COC(=O)c1nnnc(NC=O)c1OC	2.715
Cc1c(C(=O)O)nnc(NO)c1/C=N/O	3.891

C14H13N3O (±0.012 eV)

isomer	enthalpy above the lowest of these (eV)
C(=C\c1ncccn1)/c1cnc2c(c1)CCOC2	0.000
C(=C/c1ncccn1)/c1cnc2c(c1)CCOC2	0.243

C15H13NS (±0.012 eV)

isomer	enthalpy above the lowest of these (eV)
c1csc([C@@H]2C=C[C@H](c3ccncc3)C=C2)c1	0.000
c1csc([C@@H]2C=C[C@@H](c3ccncc3)C=C2)c1	0.018

C8H11O5P (±0.03 eV)

isomer	enthalpy above the lowest of these (eV)
O=P(O)(O)OC[C@H](O)c1ccccc1	0.000
O=P(O)(O)Oc1cccc(CCO)c1	0.129
COc1ccc(COP(=O)(O)O)cc1	0.471
COCc1cccc(OP(=O)(O)O)c1	0.626
CO[P@](=O)(O)OCOc1ccccc1	0.840
COP(=O)(OC)Oc1ccc(O)cc1	1.078

C11H11NO3 (±0.03 eV)

isomer	enthalpy above the lowest of these (eV)
NC(=O)C(=O)CC(=O)Cc1ccccc1	0.000
COc1ccc([C@H](CC#N)C(=O)O)cc1	0.446
O=CCC(=O)O/N=C/Cc1ccccc1	2.183

C10H16OSi (±0.01 eV)

isomer	enthalpy above the lowest of these (eV)
C#CCCC(=O)/C=C/[Si](C)(C)C	0.000
C#CCCC(=O)/C=C\[Si](C)(C)C	0.040

C7H12O2S (±0.009 eV)

isomer	enthalpy above the lowest of these (eV)
C/C(=C(\S)CCO)[C@H]1CO1	0.000
C/C(=C(/S)CCO)[C@H]1CO1	0.016

C6H10OS2 (±0.008 eV)

isomer	enthalpy above the lowest of these (eV)
CSC/C=C/C(=O)CS	0.000
CSC/C=C\C(=O)CS	0.059